# Conformers (computed, isolated molecules, atoms numbered as in the SMILES, hydrogens last, machine-learned potential, ±0.4 kJ/mol)

## CN[C@@H]1CC[C@@H]1N(C)C

conformer,shape,energy above the lowest (kJ/mol)
1,C1-N2-C3-C4 -95°; C5-C6-N7-C8 180°,0.00
2,C1-N2-C3-C4 -64°; C5-C6-N7-C8 -174°,1.15
3,C1-N2-C3-C4 -164°; C5-C6-N7-C8 59°,9.21
4,C1-N2-C3-C4 42°; C5-C6-N7-C8 -174°,10.63

## CN[C@@H]1CC[C@H]1N(C)C

conformer,shape,energy above the lowest (kJ/mol)
1,C1-N2-C3-C4 -67°; C5-C6-N7-C8 172°,0.00
2,C1-N2-C3-C4 70°; C5-C6-N7-C8 -66°,7.32
3,C1-N2-C3-C4 -66°; C5-C6-N7-C8 64°,8.81
4,C1-N2-C3-C4 -179°; C5-C6-N7-C8 -76°,10.05
5,C1-N2-C3-C4 -81°; C5-C6-N7-C8 170°,12.06

## CS[C@@H]1C[C@@H](NC(=O)c2cnns2)CCC[C@H](C(=O)O)C1

conformer,shape,energy above the lowest (kJ/mol)
1,C1-S2-C3-C4 -65°; C4-C5-N6-C7 -74°; C5-N6-C7-O8 0°; N6-C7-C9-C10 -16°; C16-C17-C18-O19 -102°,0.00
2,C1-S2-C3-C4 66°; C4-C5-N6-C7 -162°; C5-N6-C7-O8 -1°; N6-C7-C9-C10 6°; C16-C17-C18-O19 -134°,0.68
3,C1-S2-C3-C4 -65°; C4-C5-N6-C7 -154°; C5-N6-C7-O8 1°; N6-C7-C9-C10 179°; C16-C17-C18-O19 -99°,4.46
4,C1-S2-C3-C4 -63°; C4-C5-N6-C7 58°; C5-N6-C7-O8 1°; N6-C7-C9-C10 11°; C16-C17-C18-O19 115°,5.74
5,C1-S2-C3-C4 -66°; C4-C5-N6-C7 -158°; C5-N6-C7-O8 0°; N6-C7-C9-C10 11°; C16-C17-C18-O19 -101°,7.03